## Computed proton affinities of COc1ccc2ccccc2c1 (isolated molecules, 298.15 K, ±2 kJ/mol)

| ion formed | atom | proton affinity (kJ/mol) |
| --- | --- | --- |
| C[OH+]c1ccc2ccccc2c1 | O | 790 |